Distorted molecules: computed positions (Å) and forces (eV/Å, ±0.009); atoms in the order of the SMILES, hydrogens last

C=Cc1cccnc1C

Energy above the relaxed shape: 6.468 eV

C1: at (0.381, 0.160, -2.768); force (11.005, 9.834, 6.584)
C2: at (0.927, 0.535, -1.360); force (-6.916, -4.878, -4.509)
C3: at (0.145, -0.073, -0.250); force (1.649, -5.671, -3.740)
C4: at (-0.194, -1.524, -0.398); force (1.560, 9.288, 2.000)
C5: at (-0.671, -1.908, 0.725); force (-5.875, -11.666, 2.930)
C6: at (-1.023, -1.495, 1.927); force (3.712, 8.883, -1.562)
N7: at (-0.591, -0.095, 2.037); force (-2.236, -3.876, 3.232)
C8: at (-0.019, 0.348, 1.011); force (1.787, 8.318, -0.935)
C9: at (0.415, 2.029, 1.078); force (-1.941, -1.579, 3.005)
H10: at (-0.291, -0.434, -2.964); force (-6.617, -6.096, -1.725)
H11: at (0.913, 0.836, -3.486); force (-0.968, -1.242, 0.134)
H12: at (1.403, 1.366, -1.083); force (2.441, 3.091, -0.020)
H13: at (-0.062, -1.998, -1.219); force (0.758, -3.339, -5.030)
H14: at (-1.219, -3.072, 0.779); force (1.898, 2.229, -0.963)
H15: at (-1.365, -1.814, 2.805); force (-1.614, -2.152, 2.684)
H16: at (-0.167, 2.692, 0.393); force (0.750, -0.870, 0.137)
H17: at (1.508, 2.139, 1.043); force (-0.498, 0.162, -0.160)
H18: at (0.017, 2.310, 2.157); force (1.108, -0.437, -2.065)

C[S@@](=O)CO[SiH2][C@H]1CO1

Energy above the relaxed shape: 6.843 eV

C1: at (0.532, -2.301, -0.287); force (-3.439, -3.260, -8.211)
S2: at (-1.033, -1.661, -1.116); force (0.921, 1.239, 3.491)
O3: at (-1.640, -0.817, 0.000); force (-0.374, -0.931, -0.943)
C4: at (-0.314, -0.340, -2.126); force (8.017, -3.189, 3.149)
O5: at (0.483, 0.667, -1.419); force (-0.364, -3.178, -2.077)
Si6: at (-0.062, 1.802, -0.450); force (-1.785, -0.628, 4.270)
C7: at (0.420, 1.600, 1.599); force (-8.121, -11.176, -14.702)
C8: at (-0.101, 0.721, 2.358); force (-8.087, -9.984, 0.474)
O9: at (1.044, 0.273, 1.717); force (1.704, 0.304, -0.292)
H10: at (1.110, -2.599, -1.185); force (-0.052, -0.599, 0.785)
H11: at (0.359, -2.993, 0.406); force (-1.146, -3.194, 2.173)
H12: at (0.990, -1.602, 0.109); force (3.934, 7.283, 3.674)
H13: at (0.303, -0.920, -2.858); force (-0.316, 1.173, 0.270)
H14: at (-1.103, 0.043, -2.457); force (-6.384, 3.465, -3.340)
H15: at (-1.504, 1.992, -0.511); force (-0.428, -0.127, -0.267)
H16: at (0.488, 3.006, -0.804); force (1.340, 2.004, -0.749)
H17: at (0.852, 2.273, 1.758); force (11.524, 17.159, 5.377)
H18: at (0.047, 0.778, 3.303); force (0.506, 0.405, 6.364)
H19: at (-1.091, -0.131, 2.100); force (2.549, 3.234, 0.554)

C[C@@H](CC=O)C[S@](C)=O

Energy above the relaxed shape: 0.299 eV

C1: at (0.872, 0.590, 1.960); force (0.160, 2.177, -1.259)
C2: at (0.347, 0.654, 0.525); force (0.125, -2.542, -0.571)
C3: at (1.482, 0.455, -0.493); force (-0.915, 0.329, -0.063)
C4: at (2.292, 1.671, -0.649); force (1.995, 1.623, -0.174)
O5: at (2.103, 2.743, -0.086); force (-0.032, -1.175, -0.609)
C6: at (-0.703, -0.478, 0.310); force (-0.384, 0.158, 1.871)
S7: at (-1.746, -0.242, -1.116); force (-0.814, 0.198, 0.375)
C8: at (-2.688, -1.755, -0.921); force (-1.072, 0.816, -0.445)
O9: at (-0.931, -0.435, -2.322); force (0.633, -0.052, -0.745)
H10: at (0.077, 0.764, 2.641); force (-0.729, 0.134, 0.718)
H11: at (1.590, 1.426, 2.062); force (-0.180, -0.612, 0.219)
H12: at (1.318, -0.336, 2.181); force (0.702, -1.208, 0.194)
H13: at (-0.134, 1.571, 0.309); force (-0.406, 1.140, 0.047)
H14: at (2.120, -0.374, -0.222); force (0.295, -0.295, 0.122)
H15: at (1.109, 0.232, -1.506); force (-0.111, -0.088, 0.270)
H16: at (3.208, 1.577, -1.350); force (-1.148, 0.057, 0.709)
H17: at (-1.388, -0.500, 1.226); force (0.634, 0.051, -1.222)
H18: at (-0.255, -1.473, 0.237); force (0.190, 0.071, -0.054)
H19: at (-3.254, -1.705, -0.005); force (-0.117, -0.024, 0.420)
H20: at (-2.032, -2.584, -0.935); force (0.715, -0.861, -0.025)
H21: at (-3.410, -1.819, -1.751); force (0.456, 0.105, 0.226)